## Conformers of N#C[C@@H]1C[C@@H]([N+](=O)[O-])[C@H]1CCc1nccc2cnccc12 (computed, gas phase, atoms numbered as in the SMILES, hydrogens last, ±0.4 kJ/mol)

conformer,shape,ΔE (kJ/mol)
1,C4-C5-N6-O7 -159°; C5-C9-C10-C11 -73°; C9-C10-C11-C12 -176°; C10-C11-C12-N13 94°,0.00
2,C4-C5-N6-O7 24°; C5-C9-C10-C11 167°; C9-C10-C11-C12 66°; C10-C11-C12-N13 11°,0.08
3,C4-C5-N6-O7 -160°; C5-C9-C10-C11 -70°; C9-C10-C11-C12 -70°; C10-C11-C12-N13 -4°,0.27
4,C4-C5-N6-O7 -158°; C5-C9-C10-C11 -68°; C9-C10-C11-C12 -60°; C10-C11-C12-N13 95°,0.35
5,C4-C5-N6-O7 -162°; C5-C9-C10-C11 -172°; C9-C10-C11-C12 -69°; C10-C11-C12-N13 -27°,1.45